Computed proton affinities (isolated molecules, 298.15 K, from a machine-learned potential, ±2 kJ/mol)

CC(=O)NC=CP:

ion formed: atom, proton affinity (kJ/mol)
CC(=[OH+])NC=CP: O, 881
CC(=O)NC=C[PH3+]: P, 879

O=S(=O)(NCCl)c1cccc(Br)c1:

O=S(=[OH+])(NCCl)c1cccc(Br)c1: O, 789

CC(=O)NCC(=O)Nc1cccc(C2CC2)c1:

CC(=O)NCC(=[OH+])Nc1cccc(C2CC2)c1: O, 930
CC(=[OH+])NCC(=O)Nc1cccc(C2CC2)c1: O, 929